# Vibrations of FC(F)(F)c1coc(C(F)(F)F)n1, C5HF6NO (computed, isolated molecules, harmonic)

Vibrational wavenumbers, cm⁻¹: 22, 43, 100, 107, 166, 209, 274, 361, 393, 422, 427, 473, 554, 561, 579, 612, 710, 753, 769, 772, 834, 964, 976, 1136, 1138, 1169, 1207, 1214, 1216, 1262, 1300, 1391, 1411, 1645, 1653, 3313
Zero-point energy: 43.1 kcal/mol
Entropy at 298.15 K (vibrations below 60 cm^-1 counted as 60): 432.7 J/(mol K)
Rotational constants (GHz): 1.942, 0.400, 0.375